## Calculated reaction thermochemistry (gas phase, 298.15 K, machine-learned potential, ±3 kJ/mol)

reaction,type,reaction enthalpy (kJ/mol),Gibbs energy of reaction (kJ/mol),log10 K
CCC(=O)OCC1CC1 + ClCl = O=C(CCCl)OCC1CC1 + Cl,chlorination of a saturated carbon,-116.2,-113.8,19.9
CCC(=O)OCC1CC1 + C = CCC + O=COCC1CC1,exchange of groups with methane,41.8,36.4,-6.4
C#CCC(=O)Nc1cccc(C(=O)O)c1 + O = C#CCC(=O)O + Nc1cccc(C(=O)O)c1,hydrolysis of the C(=O)-N bond,22.3,13.9,-2.4
C#CCC(=O)Nc1cccc(C(=O)O)c1 + O[N+](=O)[O-] = C#CCC(=O)Nc1cccc(C(=O)O)c1[N+](=O)[O-] + O,nitration of the aromatic ring with nitric acid,-92.1,-83.4,14.6
CCN(C)C(=O)CC(=O)O + O = CCNC + O=C(O)CC(=O)O,hydrolysis of the C(=O)-N bond,39.9,34.5,-6.0
CCN(C)C(=O)CC(=O)O + CN = CCN(C)C(=O)CC(=O)NC + O,condensation of the acid with methylamine,-32.7,-29.1,5.1
CC(=O)NCC=CC(=O)CCN + Cl = CC(=O)NCC(Cl)CC(=O)CCN,addition of hydrogen chloride to the C=C bond,-63.8,-19.5,3.4
CC(=O)NCC=CC(=O)CCN + CO = COC(O)(C=CCNC(C)=O)CCN,addition of methanol to the carbonyl group,-22.5,36.9,-6.5